**Isomers (calculated, isolated molecules, 298.15 K)**

C9H6BrN (±0.2 kcal/mol)

isomer: enthalpy above the lowest of these (kcal/mol)
N#C/C=C/c1cccc(Br)c1: 0.0
N#C/C=C\c1cccc(Br)c1: 0.4

C6H12O2 (±0.4 kcal/mol)

CC(=O)CC[C@H](C)O: 0.0
CC(O)(O)CC1CC1: 13.4
COCC(C)(C)C=O: 18.0
C=CCC(CO)CO: 22.8
C/C=C(\O)CCOC: 22.8

C13H19ClO (±0.7 kcal/mol)

CC(C)(C)[C@H](CO)Cc1ccc(Cl)cc1: 0.0
CC(C)(C)CC[C@H](Cl)Oc1ccccc1: 0.1
COc1ccc(CC[C@H](Cl)C(C)C)cc1: 2.9
COc1ccc([C@H](Cl)CC(C)(C)C)cc1: 3.9

C5H5F3O2 (±0.5 kcal/mol)

C/C(C=O)=C\OC(F)(F)F: 0.0
C/C(=C\C=O)OC(F)(F)F: 1.6
O=C(/C=C/CO)C(F)(F)F: 9.1

C2H5ClOSi (±0.15 kcal/mol)

[SiH3][C@H]1O[C@@H]1Cl: 0.0
[SiH3][C@H]1O[C@H]1Cl: 0.3

C8H7N3O2 (±0.6 kcal/mol)

Nc1nc2ccc(C(=O)O)cc2[nH]1: 0.0
NC(=O)c1ccc2nc(O)[nH]c2c1: 2.9
NC(=O)c1nc2ccc(O)cc2[nH]1: 4.4
Nc1ccc2nc(C(=O)O)[nH]c2c1: 4.8
C#Cc1cc(CO)nc(C(N)=O)n1: 64.2
N#CNc1ccc(O)cc1/C=N/O: 76.0
Cc1nc2ccc([N+](=O)[O-])cc2[nH]1: 78.0
c1nc2c(c3nnoc13)COCC2: 81.2
O[C@H](c1cccnc1)c1conn1: 82.8
Cc1ccc2nc([N+](=O)[O-])[nH]c2c1: 87.5
Nc1c[nH]c2cc([N+](=O)[O-])ccc12: 89.2
C#Cc1nccc(/C=N/O)c1NO: 148.1

C9H15F3O (±0.2 kcal/mol)

CC(C)(C)[C@H]1CO[C@@H](C(F)(F)F)C1: 0.0
CC(C)(C)[C@H]1CO[C@H](C(F)(F)F)C1: 0.3

C13H17NO (±0.7 kcal/mol)

O=C(NC1CCCCC1)c1ccccc1: 0.0
CC(=O)N1CC[C@H](Cc2ccccc2)C1: 7.9
COc1cccc2cc(C(C)(C)C)[nH]c12: 17.6
C=CCC(=O)Nc1cccc(C(C)C)c1: 17.9
CCCC(=O)Nc1cccc(C2CC2)c1: 24.3
CCCNC(=O)c1cccc(C2CC2)c1: 24.8
NCC/C=C/C(=O)CCc1ccccc1: 32.1
C=C(C)CC(=N)OCc1ccc(C)cc1: 33.0
COc1ccc(C2=CCC[C@H]2CN)cc1: 37.4
C=C[C@H]1CN(Cc2ccccc2)CCO1: 48.5
C=C[C@H](O/C=C\c1ccccc1)N(C)C: 60.5
CN(C)/C=C/[C@H]1C[C@@H]1Oc1ccccc1: 69.0